## Conformers, computed (isolated molecules, atoms numbered as in the SMILES, hydrogens last, ±0.4 kJ/mol)

### CC(=O)CC=C=COC(F)(F)F

conformer: shape | energy above the lowest (kJ/mol)
- 1: C1-C2-C4-C5 -101°; C2-C4-C5-C6 120°; C6-C7-O8-C9 3°; C7-O8-C9-F10 61° | 0.0
- 2: C1-C2-C4-C5 171°; C2-C4-C5-C6 -133°; C6-C7-O8-C9 -180°; C7-O8-C9-F10 60° | 0.6
- 3: C1-C2-C4-C5 87°; C2-C4-C5-C6 -110°; C6-C7-O8-C9 -177°; C7-O8-C9-F10 60° | 1.8
- 4: C1-C2-C4-C5 89°; C2-C4-C5-C6 -112°; C6-C7-O8-C9 3°; C7-O8-C9-F10 60° | 2.1

### O=[N+]([O-])N1CCC(S)CC1

- 1: O1-N2-N4-C5 24°; C6-C7-S8-H16 -61° | 0.0
- 2: O1-N2-N4-C5 -159°; C6-C7-S8-H16 178° | 1.4
- 3: O1-N2-N4-C5 159°; C6-C7-S8-H16 62° | 3.1
- 4: O1-N2-N4-C5 23°; C6-C7-S8-H16 62° | 4.1
- 5: O1-N2-N4-C5 -167°; C6-C7-S8-H16 47° | 20.7

### COCC[C@@H](C(=O)O)C(F)(F)F

- 1: C1-O2-C3-C4 -179°; O2-C3-C4-C5 56°; C3-C4-C5-C6 64°; C4-C5-C6-O7 32°; C5-C6-O8-H21 -178° | 0.0
- 2: C1-O2-C3-C4 -81°; O2-C3-C4-C5 -56°; C3-C4-C5-C6 74°; C4-C5-C6-O7 45°; C5-C6-O8-H21 -179° | 2.4
- 3: C1-O2-C3-C4 176°; O2-C3-C4-C5 -56°; C3-C4-C5-C6 80°; C4-C5-C6-O7 47°; C5-C6-O8-H21 -179° | 3.0
- 4: C1-O2-C3-C4 -177°; O2-C3-C4-C5 59°; C3-C4-C5-C6 61°; C4-C5-C6-O7 -117°; C5-C6-O8-H21 180° | 3.1
- 5: C1-O2-C3-C4 72°; O2-C3-C4-C5 54°; C3-C4-C5-C6 69°; C4-C5-C6-O7 30°; C5-C6-O8-H21 -179° | 5.0

### C[S@@](=O)/C=C/[C@@H]1C[C@@H]1[C@H]1CO1

- 1: C1-S2-C4-C5 -116°; C4-C5-C6-C7 -145°; C7-C8-C9-C10 5° | 0.0
- 2: C1-S2-C4-C5 -119°; C4-C5-C6-C7 112°; C7-C8-C9-C10 129° | 2.0
- 3: C1-S2-C4-C5 -119°; C4-C5-C6-C7 -16°; C7-C8-C9-C10 -107° | 4.5
- 4: C1-S2-C4-C5 125°; C4-C5-C6-C7 -22°; C7-C8-C9-C10 125° | 7.5

### C[S@@](=O)/C=C\[C@@H]1C[C@@H]1[C@@H]1CO1

- 1: C1-S2-C4-C5 121°; C4-C5-C6-C7 -146°; C7-C8-C9-C10 55° | 0.0
- 2: C1-S2-C4-C5 -125°; C4-C5-C6-C7 -150°; C7-C8-C9-C10 55° | 0.8
- 3: C1-S2-C4-C5 -177°; C4-C5-C6-C7 167°; C7-C8-C9-C10 54° | 6.4
- 4: C1-S2-C4-C5 125°; C4-C5-C6-C7 144°; C7-C8-C9-C10 179° | 10.3

### C=CC/C=C/OCCN

- 1: C1-C2-C3-C4 118°; C2-C3-C4-C5 118°; C4-C5-O6-C7 0°; C5-O6-C7-C8 -179°; O6-C7-C8-N9 65° | 0.0
- 2: C1-C2-C3-C4 -118°; C2-C3-C4-C5 -117°; C4-C5-O6-C7 -1°; C5-O6-C7-C8 -179°; O6-C7-C8-N9 65° | 0.0
- 3: C1-C2-C3-C4 -9°; C2-C3-C4-C5 116°; C4-C5-O6-C7 1°; C5-O6-C7-C8 179°; O6-C7-C8-N9 -62° | 1.2
- 4: C1-C2-C3-C4 121°; C2-C3-C4-C5 -118°; C4-C5-O6-C7 0°; C5-O6-C7-C8 179°; O6-C7-C8-N9 -61° | 3.5
- 5: C1-C2-C3-C4 118°; C2-C3-C4-C5 118°; C4-C5-O6-C7 0°; C5-O6-C7-C8 -179°; O6-C7-C8-N9 178° | 5.4